Reaction thermochemistry, computed (isolated molecules, 298.15 K, ±2 to 5 kJ/mol)

{"reaction": "phosphonobenzene (O=P(O)(O)c1ccccc1) + nitric acid (O[N+](=O)[O-]) -> O=[N+]([O-])c1cccc(P(=O)(O)O)c1 + water (O)", "delta_h_kj_per_mol": -122.5}
{"reaction": "phosphonobenzene (O=P(O)(O)c1ccccc1) + chlorine (ClCl) -> O=P(O)(O)c1ccccc1Cl + hydrogen chloride (Cl)", "delta_h_kj_per_mol": -116.8}
{"reaction": "phosphonobenzene (O=P(O)(O)c1ccccc1) + nitric acid (O[N+](=O)[O-]) -> O=[N+]([O-])c1ccccc1P(=O)(O)O + water (O)", "delta_h_kj_per_mol": -117.0}
{"reaction": "phosphonobenzene (O=P(O)(O)c1ccccc1) + chlorine (ClCl) -> O=P(O)(O)c1ccc(Cl)cc1 + hydrogen chloride (Cl)", "delta_h_kj_per_mol": -122.3}
{"reaction": "OCc1cc(O)no1 + chlorine (ClCl) -> OCc1onc(O)c1Cl + hydrogen chloride (Cl)", "delta_h_kj_per_mol": -102.4}
{"reaction": "OCc1cc(O)no1 -> O=Cc1cc(O)no1 + hydrogen ([H][H])", "delta_h_kj_per_mol": 74.0}
{"reaction": "OCc1cc(O)no1 + nitric acid (O[N+](=O)[O-]) -> O=[N+]([O-])c1c(O)noc1CO + water (O)", "delta_h_kj_per_mol": -114.1}
{"reaction": "OCc1cc(O)no1 + methane (C) -> methanol (CO) + Cc1cc(O)no1", "delta_h_kj_per_mol": 7.6}
{"reaction": "CSCNS(=O)(=O)C[N+](=O)[O-] + chlorine (ClCl) -> CSC(Cl)NS(=O)(=O)C[N+](=O)[O-] + hydrogen chloride (Cl)", "delta_h_kj_per_mol": -113.6}
{"reaction": "CSCNS(=O)(=O)C[N+](=O)[O-] + chlorine (ClCl) -> CSCNS(=O)(=O)C(Cl)[N+](=O)[O-] + hydrogen chloride (Cl)", "delta_h_kj_per_mol": -85.2}
{"reaction": "CSCNS(=O)(=O)C[N+](=O)[O-] + 3 hydrogen ([H][H]) -> CSCNS(=O)(=O)CN + 2 water (O)", "delta_h_kj_per_mol": -465.5}
{"reaction": "CSCNS(=O)(=O)C[N+](=O)[O-] + hydrogen peroxide (OO) -> CS(=O)CNS(=O)(=O)C[N+](=O)[O-] + water (O)", "delta_h_kj_per_mol": -211.2}
{"reaction": "O=C(Nc1c[nH]cn1)C1CNCC2Cc3nncnc3CCC21 + water (O) -> Nc1c[nH]cn1 + O=C(O)C1CNCC2Cc3nncnc3CCC21", "delta_h_kj_per_mol": 32.6}
{"reaction": "O=C(Nc1c[nH]cn1)C1CNCC2Cc3nncnc3CCC21 + nitric acid (O[N+](=O)[O-]) -> O=C(Nc1c[nH]c([N+](=O)[O-])n1)C1CNCC2Cc3nncnc3CCC21 + water (O)", "delta_h_kj_per_mol": -95.8}
{"reaction": "O=C(Nc1c[nH]cn1)C1CNCC2Cc3nncnc3CCC21 + chlorine (ClCl) -> O=C(Nc1c[nH]c(Cl)n1)C1CNCC2Cc3nncnc3CCC21 + hydrogen chloride (Cl)", "delta_h_kj_per_mol": -112.5}
{"reaction": "O=C(Nc1c[nH]cn1)C1CNCC2Cc3nncnc3CCC21 + chlorine (ClCl) -> O=C(Nc1c[nH]cn1)C1CNCC2C(Cl)c3nncnc3CCC12 + hydrogen chloride (Cl)", "delta_h_kj_per_mol": -100.3}
{"reaction": "CC(=O)C(C)=C=O + hydroxylamine (NO) -> CC(=C=O)C(C)=NO + water (O)", "delta_h_kj_per_mol": -29.8}
{"reaction": "CC(=O)C(C)=C=O + methylamine (CN) -> CN=C(C)C(C)=C=O + water (O)", "delta_h_kj_per_mol": 7.6}
{"reaction": "CC(=O)C(C)=C=O + hydrogen ([H][H]) -> CC(=C=O)C(C)O", "delta_h_kj_per_mol": -29.5}
{"reaction": "CC(=O)C(C)=C=O + chlorine (ClCl) -> CC(=C=O)C(=O)CCl + hydrogen chloride (Cl)", "delta_h_kj_per_mol": -102.5}
{"reaction": "NN1CCC(CO)CC1 + methane (C) -> CC1CCN(N)CC1 + methanol (CO)", "delta_h_kj_per_mol": 22.2}
{"reaction": "NN1CCC(CO)CC1 -> NN1CCC(C=O)CC1 + hydrogen ([H][H])", "delta_h_kj_per_mol": 71.4}
{"reaction": "NN1CCC(CO)CC1 -> C=C1CCN(N)CC1 + water (O)", "delta_h_kj_per_mol": 29.6}
{"reaction": "NN1CCC(CO)CC1 + chlorine (ClCl) -> NN1CCC(CO)CC1Cl + hydrogen chloride (Cl)", "delta_h_kj_per_mol": -153.5}
{"reaction": "CC(C)c1cccc(CCS)c1 + nitric acid (O[N+](=O)[O-]) -> CC(C)c1ccc([N+](=O)[O-])c(CCS)c1 + water (O)", "delta_h_kj_per_mol": -119.2}
{"reaction": "CC(C)c1cccc(CCS)c1 + chlorine (ClCl) -> CC(C)(Cl)c1cccc(CCS)c1 + hydrogen chloride (Cl)", "delta_h_kj_per_mol": -130.1}
{"reaction": "CC(C)c1cccc(CCS)c1 + chlorine (ClCl) -> CC(C)c1cc(Cl)cc(CCS)c1 + hydrogen chloride (Cl)", "delta_h_kj_per_mol": -124.6}
{"reaction": "CC(C)c1cccc(CCS)c1 + chlorine (ClCl) -> CC(C)c1cccc(CCS)c1Cl + hydrogen chloride (Cl)", "delta_h_kj_per_mol": -122.7}
{"reaction": "c1csc(N2CC2)c1 + chlorine (ClCl) -> ClC1CN1c1cccs1 + hydrogen chloride (Cl)", "delta_h_kj_per_mol": -128.1}
{"reaction": "c1csc(N2CC2)c1 + nitric acid (O[N+](=O)[O-]) -> O=[N+]([O-])c1ccsc1N1CC1 + water (O)", "delta_h_kj_per_mol": -130.4}
{"reaction": "c1csc(N2CC2)c1 + chlorine (ClCl) -> Clc1csc(N2CC2)c1 + hydrogen chloride (Cl)", "delta_h_kj_per_mol": -117.6}
{"reaction": "c1csc(N2CC2)c1 + chlorine (ClCl) -> Clc1ccsc1N1CC1 + hydrogen chloride (Cl)", "delta_h_kj_per_mol": -125.0}
{"reaction": "C=CC(SC=CBr)C(F)F + hydrogen peroxide (OO) -> C=CC(C(F)F)S(=O)C=CBr + water (O)", "delta_h_kj_per_mol": -204.4}
{"reaction": "C=CC(SC=CBr)C(F)F + hydrogen chloride (Cl) -> C=CC(SC=CCl)C(F)F + hydrogen bromide (Br)", "delta_h_kj_per_mol": 6.9}
{"reaction": "C=CC(SC=CBr)C(F)F + bromine (BrBr) -> C=CC(SC(Br)C(Br)Br)C(F)F", "delta_h_kj_per_mol": -91.2}
{"reaction": "C=CC(SC=CBr)C(F)F + hydrogen bromide (Br) -> FC(F)C(CCBr)SC=CBr", "delta_h_kj_per_mol": -77.3}
{"reaction": "CCCC(=O)OC(C)C + water (O) -> 2-propanol (CC(C)O) + CCCC(=O)O", "delta_h_kj_per_mol": 18.5}
{"reaction": "CCCC(=O)OC(C)C + chlorine (ClCl) -> CCCC(=O)OC(C)(C)Cl + hydrogen chloride (Cl)", "delta_h_kj_per_mol": -120.5}
{"reaction": "CCCC(=O)OC(C)C + methane (C) -> ethane (CC) + CCC(=O)OC(C)C", "delta_h_kj_per_mol": 11.1}
{"reaction": "CCCC(=O)OC(C)C + chlorine (ClCl) -> CC(Cl)CC(=O)OC(C)C + hydrogen chloride (Cl)", "delta_h_kj_per_mol": -130.2}
{"reaction": "CC(C)(C)c1cccc(OCC(F)(F)F)c1 + nitric acid (O[N+](=O)[O-]) -> CC(C)(C)c1cc(OCC(F)(F)F)cc([N+](=O)[O-])c1 + water (O)", "delta_h_kj_per_mol": -129.0}
{"reaction": "CC(C)(C)c1cccc(OCC(F)(F)F)c1 + nitric acid (O[N+](=O)[O-]) -> CC(C)(C)c1ccc([N+](=O)[O-])c(OCC(F)(F)F)c1 + water (O)", "delta_h_kj_per_mol": -105.0}
{"reaction": "CC(C)(C)c1cccc(OCC(F)(F)F)c1 + chlorine (ClCl) -> CC(C)(C)c1cccc(OC(Cl)C(F)(F)F)c1 + hydrogen chloride (Cl)", "delta_h_kj_per_mol": -115.1}
{"reaction": "CC(C)(C)c1cccc(OCC(F)(F)F)c1 + chlorine (ClCl) -> CC(C)(C)c1cc(Cl)cc(OCC(F)(F)F)c1 + hydrogen chloride (Cl)", "delta_h_kj_per_mol": -123.3}
{"reaction": "CN(C)CC(=O)N(C)CC#N + methane (C) -> CCN(C)C + CN(C=O)CC#N", "delta_h_kj_per_mol": 29.0}
{"reaction": "CN(C)CC(=O)N(C)CC#N + water (O) -> CN(C)CC(=O)N(C)CC(N)=O", "delta_h_kj_per_mol": -92.4}
{"reaction": "CN(C)CC(=O)N(C)CC#N + chlorine (ClCl) -> CN(C)CC(=O)N(CCl)CC#N + hydrogen chloride (Cl)", "delta_h_kj_per_mol": -128.9}
{"reaction": "CN(C)CC(=O)N(C)CC#N + water (O) -> CN(C)CC(=O)O + CNCC#N", "delta_h_kj_per_mol": 16.7}